Calculated positions (bohr), displacements from the relaxed shape (bohr), forces (hartree/bohr, ±0.00018) and work on the way back, half of force times distance (hartree), a distorted molecule. Atoms in the order of the SMILES, hydrogens last

C1=CC1c1cccs1

Positions:
C1 1.035 -2.161 -3.974
C2 1.502 0.185 -4.370
C3 -0.911 -0.263 -2.812
C4 -0.872 0.210 -0.017
C5 1.162 -0.030 1.648
C6 0.531 0.608 4.092
C7 -2.045 1.178 4.382
S8 -3.490 1.042 1.499
H9 1.468 -4.132 -4.114
H10 2.700 1.644 -5.096
H11 -2.610 -0.093 -3.712
H12 3.067 -0.447 1.010
H13 1.773 0.605 5.669
H14 -2.967 1.717 5.999

Displacements:
C1 0.078 0.013 -0.015
C2 0.036 0.007 0.010
C3 -0.040 0.045 0.023
C4 -0.037 0.035 0.058
C5 0.001 -0.061 0.082
C6 0.053 -0.010 -0.006
C7 -0.022 -0.021 0.042
S8 0.060 0.009 0.008
H9 0.021 0.008 -0.032
H10 0.006 0.026 0.019
H11 0.098 -0.023 0.006
H12 0.022 0.034 0.033
H13 -0.009 -0.005 0.002
H14 0.078 0.008 -0.025

Forces:
C1 -0.0206 0.0009 0.0122
C2 -0.0103 0.0114 0.0064
C3 0.0714 -0.0161 0.0162
C4 0.0308 -0.0147 -0.0177
C5 0.0030 0.0039 -0.0361
C6 -0.0409 0.0062 0.0235
C7 0.0463 -0.0135 -0.0401
S8 -0.0236 0.0072 0.0157
H9 0.0023 -0.0013 -0.0002
H10 0.0022 0.0015 -0.0012
H11 -0.0436 0.0058 -0.0208
H12 -0.0047 -0.0020 0.0011
H13 0.0094 -0.0002 0.0080
H14 -0.0216 0.0109 0.0331

Work:
C1 0.0009
C2 0.0001
C3 0.0016
C4 0.0013
C5 0.0016
C6 0.0012
C7 0.0012
S8 0.0006
H9 0.0000
H10 0.0000
H11 0.0023
H12 0.0001
H13 0.0000
H14 0.0012

Sum of the work: 0.0121 hartree. Energy above the relaxed shape: 0.0119 hartree